Bond strengths of CSc1nc(C(C)=O)cc(C(C)C)n1 (calculated, gas phase, 298.15 K, ±2 kJ/mol)

bond	radicals formed	bond dissociation enthalpy (kJ/mol)
C-S	methyl radical, [CH3] + CC(=O)c1cc(C(C)C)nc([S])n1	324
C-C	C[CH]c1cc(C(C)=O)nc(SC)n1 + methyl radical, [CH3]	324
C-H	CSc1nc([C](C)C)cc(C(C)=O)n1 + hydrogen atom, [H]	360
C-S	C[S] + CC(=O)c1cc(C(C)C)n[c]n1	363
C-C	CSc1nc([C]=O)cc(C(C)C)n1 + methyl radical, [CH3]	374
C-C	CSc1n[c]cc(C(C)C)n1 + acetyl radical, C[C]=O	387
C-H	[CH2]Sc1nc(C(C)=O)cc(C(C)C)n1 + hydrogen atom, [H]	397
C-H	[CH2]C(=O)c1cc(C(C)C)nc(SC)n1 + hydrogen atom, [H]	399
C-C	CSc1n[c]cc(C(C)=O)n1 + isopropyl radical, C[CH]C	415
C-H	[CH2]C(C)c1cc(C(C)=O)nc(SC)n1 + hydrogen atom, [H]	429
C-H	CSc1nc(C(C)=O)[c]c(C(C)C)n1 + hydrogen atom, [H]	488